Heats of reaction, computed (gas phase, 298.15 K, machine-learned potential, ±0.8 kcal/mol):

reaction	type	reaction enthalpy (kcal/mol)
CC(=O)c1nccc([Si](C)(C)C)n1 + chlorine, ClCl -> CC(=O)c1ncc(Cl)c([Si](C)(C)C)n1 + hydrogen chloride, Cl	chlorination of the aromatic ring	-27.8
CC(=O)c1nccc([Si](C)(C)C)n1 + methanol, CO -> COC(C)(O)c1nccc([Si](C)(C)C)n1	addition of methanol to the carbonyl group	-12.3
CC(=O)c1nccc([Si](C)(C)C)n1 + chlorine, ClCl -> CC(=O)c1nc(Cl)cc([Si](C)(C)C)n1 + hydrogen chloride, Cl	chlorination of the aromatic ring	-31.0
CC(=O)c1nccc([Si](C)(C)C)n1 + water, O -> CC(O)(O)c1nccc([Si](C)(C)C)n1	hydration of the carbonyl group	-8.2
CC(=O)c1nccc([Si](C)(C)C)n1 + methylamine, CN -> CN=C(C)c1nccc([Si](C)(C)C)n1 + water, O	imine formation with methylamine	-1.7
CC(=O)c1nccc([Si](C)(C)C)n1 + nitric acid, O[N+](=O)[O-] -> CC(=O)c1nc([N+](=O)[O-])cc([Si](C)(C)C)n1 + water, O	nitration of the aromatic ring with nitric acid	-27.1
CC(=O)c1nccc([Si](C)(C)C)n1 + chlorine, ClCl -> CC(=O)c1nccc([Si](C)(C)CCl)n1 + hydrogen chloride, Cl	chlorination of a saturated carbon	-25.3
CC(=O)c1nccc([Si](C)(C)C)n1 + hydrogen cyanide, C#N -> CC(O)(C#N)c1nccc([Si](C)(C)C)n1	addition of hydrogen cyanide to the carbonyl group	-14.7
CC(=O)c1ncccn1 + methanol, CO -> COC(C)(O)c1ncccn1	addition of methanol to the carbonyl group	-12.3
CC(=O)c1ncccn1 + water, O -> CC(O)(O)c1ncccn1	hydration of the carbonyl group	-8.4
CC(=O)c1ncccn1 + nitric acid, O[N+](=O)[O-] -> CC(=O)c1nccc([N+](=O)[O-])n1 + water, O	nitration of the aromatic ring with nitric acid	-26.1
CC(=O)c1ncccn1 + chlorine, ClCl -> CC(=O)c1nccc(Cl)n1 + hydrogen chloride, Cl	chlorination of the aromatic ring	-30.4
CC(=O)c1ncccn1 + chlorine, ClCl -> O=C(CCl)c1ncccn1 + hydrogen chloride, Cl	chlorination of a saturated carbon	-24.3
CC(=O)c1ncccn1 + hydrogen, [H][H] -> CC(O)c1ncccn1	hydrogenation of the C=O bond	-19.8
CC(=O)c1ncccn1 + hydrogen cyanide, C#N -> CC(O)(C#N)c1ncccn1	addition of hydrogen cyanide to the carbonyl group	-14.4
CC(=O)c1ncccn1 + methylamine, CN -> CN=C(C)c1ncccn1 + water, O	imine formation with methylamine	-2.0
CC(C)(C)c1ccnc(C(N)=O)n1 + chlorine, ClCl -> CC(C)(C)c1cc(Cl)nc(C(N)=O)n1 + hydrogen chloride, Cl	chlorination of the aromatic ring	-30.8
CC(C)(C)c1ccnc(C(N)=O)n1 + methane, C -> Cc1nccc(C(C)(C)C)n1 + formamide, NC=O	exchange of groups with methane	5.4
CC(C)(C)c1ccnc(C(N)=O)n1 + water, O -> CC(C)(C)c1ccnc(C(=O)O)n1 + ammonia, N	hydrolysis of the C(=O)-N bond	3.5
CC(C)(C)c1ccnc(C(N)=O)n1 + chlorine, ClCl -> CC(C)(CCl)c1ccnc(C(N)=O)n1 + hydrogen chloride, Cl	chlorination of a saturated carbon	-29.1
CC(C)(C)c1ccnc(C(N)=O)n1 + nitric acid, O[N+](=O)[O-] -> CC(C)(C)c1nc(C(N)=O)ncc1[N+](=O)[O-] + water, O	nitration of the aromatic ring with nitric acid	-19.8
CC(C)(C)c1ccnc(C(N)=O)n1 + nitric acid, O[N+](=O)[O-] -> CC(C)(C)c1cc([N+](=O)[O-])nc(C(N)=O)n1 + water, O	nitration of the aromatic ring with nitric acid	-27.0
CC(C)(C)c1ccnc(C(N)=O)n1 + methane, C -> ethane, CC + CC(C)c1ccnc(C(N)=O)n1	exchange of groups with methane	4.6
CC(C)(C)c1ccnc(C(N)=O)n1 + chlorine, ClCl -> CC(C)(C)c1nc(C(N)=O)ncc1Cl + hydrogen chloride, Cl	chlorination of the aromatic ring	-24.1